**Reaction energies (calculated, gas phase, 298.15 K, ±3 kJ/mol)**

reaction,type,ΔH (kJ/mol)
C#Cc1coc(C(N)=O)n1 + O[N+](=O)[O-] (nitric acid) ⇌ C#Cc1nc(C(N)=O)oc1[N+](=O)[O-] + O (water),nitration of the aromatic ring with nitric acid,-79